# Computed reaction energies (isolated molecules, 298.15 K, from a machine-learned potential, ±2 kJ/mol)

reaction: type | reaction enthalpy (kJ/mol) | ΔG (kJ/mol)
- CC(CF)C(S)Cl + hydrogen chloride (Cl) -> CC(CF)CS + chlorine (ClCl): reverse of the chlorination of a saturated carbon | 118 | 116
- CC(C)CS + fluoromethane (CF) -> CC(CF)CS + methane (C): reverse of the exchange of groups with methane | -26 | -20